## Computed conformers (gas phase, atoms numbered as in the SMILES, hydrogens last, ±0.1 kcal/mol)

### COC(=O)N1C[C@@H]1CCl

conformer: shape | energy above the lowest (kcal/mol)
- 1: C1-O2-C3-O4 1°; O2-C3-N5-C6 -137°; C6-C7-C8-Cl9 88° | 0.00
- 2: C1-O2-C3-O4 2°; O2-C3-N5-C6 -140°; C6-C7-C8-Cl9 -154° | 0.62
- 3: C1-O2-C3-O4 -1°; O2-C3-N5-C6 -52°; C6-C7-C8-Cl9 -16° | 1.19
- 4: C1-O2-C3-O4 -2°; O2-C3-N5-C6 64°; C6-C7-C8-Cl9 -24° | 1.30
- 5: C1-O2-C3-O4 1°; O2-C3-N5-C6 149°; C6-C7-C8-Cl9 -160° | 1.99

### COC(=O)N1C[C@@H]1N

- 1: C1-O2-C3-O4 1°; O2-C3-N5-C6 -144°; C6-C7-N8-H15 -152° | 0.00
- 2: C1-O2-C3-O4 -2°; O2-C3-N5-C6 146°; C6-C7-N8-H15 -144° | 0.71
- 3: C1-O2-C3-O4 1°; O2-C3-N5-C6 -138°; C6-C7-N8-H15 93° | 1.99
- 4: C1-O2-C3-O4 1°; O2-C3-N5-C6 -141°; C6-C7-N8-H15 -37° | 2.15